Interaction energies of CCCC and NN, C···N (computed, gas phase, molecules kept rigid in the shapes that they have in contact, zero with the same shapes far apart, machine-learned potential, ±0.1 kcal/mol)

| distance (Å) | energy (kcal/mol) |
| --- | --- |
| 3.19 | -0.8 |
| 3.39 | -1.9 |
| 3.59 | -2.2 |
| 3.79 | -2.0 |
| 3.99 | -1.7 |
| 4.29 | -1.3 |
| 4.59 | -0.9 |
| 5.09 | -0.5 |
| 5.59 | -0.3 |
| 6.59 | -0.1 |
| 7.59 | -0.1 |
| 9.59 | 0.0 |